One bond to hydrogen stretched or pressed: computed positions (Å) and forces (meV/Å, ±9); atoms in the order of the SMILES, hydrogens last

molecule,bond,relaxed length (Å),length (Å),"force on H, away from its neighbour (meV/Å)",energy above the relaxed shape (meV)
Nc1ccc(C(=O)/C=C/[C@H](O)B(O)O)cc1,N1–H18,1.006,1.105,-3369,188

## Nc1ccc(C(=O)/C=C/[C@H](O)B(O)O)cc1

28
positions, forces
N 1.150 3.871 -3.645 -2442 183 -2011
C 0.978 3.047 -2.547 -116 27 -68
C 0.007 2.042 -2.554 6 -13 34
C -0.126 1.188 -1.471 -9 -25 -17
C 0.704 1.306 -0.354 -8 -20 15
C 0.624 0.421 0.834 -7 0 3
O 1.421 0.534 1.751 13 1 8
C -0.449 -0.612 0.902 1 29 -29
C -0.486 -1.486 1.914 -15 -18 13
C -1.473 -2.597 2.020 -1 -13 2
O -1.939 -2.786 3.362 0 0 -14
B -0.855 -4.000 1.551 -19 43 8
O -1.082 -5.106 2.287 -1 -27 11
O -0.135 -4.118 0.407 12 -27 -14
C 1.678 2.311 -0.358 21 35 -22
C 1.817 3.168 -1.431 -16 -14 2
H 1.610 4.747 -3.468 -80 57 -39
H 0.276 3.973 -4.314 2626 -260 2097
H -0.640 1.932 -3.414 -7 7 -8
H -0.886 0.423 -1.518 2 9 -2
H -1.213 -0.642 0.136 3 -5 5
H 0.276 -1.423 2.683 11 -1 5
H -2.322 -2.385 1.356 3 -1 -1
H -2.384 -1.988 3.651 4 5 8
H -1.577 -4.875 3.078 1 3 1
H 0.047 -3.272 -0.005 4 15 -3
H 2.323 2.400 0.505 4 -3 5
H 2.577 3.938 -1.419 11 11 12